A distorted molecule: calculated positions (Å) and forces (eV/Å, ±0.009); atoms in the order of the SMILES, hydrogens last

## [N-]=[N+]=NC(=O)c1ncccc1C1CC1

Energy above the relaxed shape: 2.829 eV

Positions:
N1 0.886 -4.100 2.897
N2 1.108 -3.150 2.341
N3 1.470 -2.128 1.719
C4 0.377 -1.258 1.474
O5 -0.759 -1.498 1.809
C6 0.794 -0.015 0.755
N7 1.924 0.045 1.157
C8 2.461 1.508 0.406
C9 1.650 2.270 -0.426
C10 0.357 1.835 -0.667
C11 -0.112 0.665 -0.075
C12 -1.491 0.173 -0.338
C13 -2.127 0.383 -1.682
C14 -1.703 -0.997 -1.258
H15 3.479 1.806 0.618
H16 2.029 3.176 -0.875
H17 -0.301 2.400 -1.313
H18 -2.150 0.201 0.517
H19 -3.182 0.608 -1.708
H20 -1.542 0.860 -2.454
H21 -2.462 -1.714 -0.987
H22 -0.829 -1.410 -1.738

Forces:
N1 0.004 -0.139 0.090
N2 -0.083 0.169 -0.108
N3 -0.146 -0.515 0.116
C4 -2.374 -1.279 -0.174
O5 -0.042 -0.148 0.328
C6 -6.326 -4.136 -0.051
N7 9.553 8.727 -1.801
C8 -0.737 -1.841 0.966
C9 1.869 -1.167 1.520
C10 -1.658 -1.335 0.241
C11 -0.218 2.135 -1.497
C12 0.084 -0.104 0.093
C13 0.077 0.009 0.004
C14 -0.013 0.017 0.016
H15 -0.073 -0.324 0.207
H16 0.126 -0.008 0.051
H17 -0.018 -0.021 -0.007
H18 -0.018 -0.019 0.002
H19 -0.009 0.000 0.016
H20 -0.011 -0.002 0.002
H21 0.001 -0.008 0.007
H22 0.011 -0.009 -0.019